# Reaction enthalpies from bond strengths, computed (isolated molecules, 298.15 K, bond dissociation enthalpies in kcal/mol, machine-learned potential, ±0.5 kcal/mol)

CCCOCc1ccccc1 + bromine, BrBr -> BrCCCOCc1ccccc1 + hydrogen bromide, Br: ΔH -11.7 kcal/mol
  broken: C-H in CCCOCc1ccccc1 101.8, Br-Br in bromine, BrBr 46.0
  formed: C-Br in BrCCCOCc1ccccc1 72.3, H-Br in hydrogen bromide, Br 87.2

CCOCBr + chlorine, ClCl -> ClCCOCBr + hydrogen chloride, Cl: ΔH -26.7 kcal/mol
  broken: C-H in CCOCBr 102.8, Cl-Cl in chlorine, ClCl 57.8
  formed: C-Cl in ClCCOCBr 84.3, H-Cl in hydrogen chloride, Cl 103.0

CCOCC(=O)OC + hydrogen chloride, Cl -> COC(=O)Cl + CCOC: ΔH 8.8 kcal/mol
  broken: C-C in CCOCC(=O)OC 87.9, Cl-H in hydrogen chloride, Cl 103.0
  formed: C-Cl in COC(=O)Cl 86.0, C-H in CCOC 96.1